Reaction enthalpies from bond strengths, calculated (isolated molecules, 298.15 K, bond dissociation enthalpies in kJ/mol, from a machine-learned potential, ±2 kJ/mol):

C#Cc1ccc2nc(SC)[nH]c2c1 + Cl (hydrogen chloride) -> C#Cc1ccc2nc(Cl)[nH]c2c1 + CS (methanethiol); broken C-S in C#Cc1ccc2nc(SC)[nH]c2c1 387.2, Cl-H in Cl (hydrogen chloride) 431.1; formed C-Cl in C#Cc1ccc2nc(Cl)[nH]c2c1 413.0, S-H in CS (methanethiol) 360.3; ΔH 818.3 - 773.3 = 45.0 kJ/mol

CC(=O)CNC(=O)c1cccc(C#N)c1 + F (hydrogen fluoride) -> CC(=O)CF + N#Cc1cccc(C(N)=O)c1; broken C-N in CC(=O)CNC(=O)c1cccc(C#N)c1 381.0, F-H in F (hydrogen fluoride) 570.3; formed C-F in CC(=O)CF 438.0, N-H in N#Cc1cccc(C(N)=O)c1 464.3; ΔH 951.3 - 902.3 = 49.0 kJ/mol

CC(Br)CBr + [H][H] (hydrogen) -> CCBr (bromoethane) + CBr (bromomethane); broken C-C in CC(Br)CBr 372.8, H-H in [H][H] (hydrogen) 435.4; formed C-H in CCBr (bromoethane) 412.7, C-H in CBr (bromomethane) 420.9; ΔH 808.2 - 833.6 = -25.4 kJ/mol